Computed electron affinities of radicals (isolated molecules, 298.15 K, ±2 kJ/mol)

radical                             anion                                electron affinity (kJ/mol)
CC(C)CC=N[CH]C(=O)O                 CC(C)CC=N[CH-]C(=O)O                 190.7
CC(C)CC=NCC([O])=O                  CC(C)CC=NCC(=O)[O-]                  352.2
O=[N+]([O-])C1=C[N]c2cc(CO)ccc21    O=[N+]([O-])c1c[n-]c2cc(CO)ccc12     351.8
[O]Cc1ccc2c([N+](=O)[O-])c[nH]c2c1  O=[N+]([O-])c1c[nH]c2cc(C[O-])ccc12  240.5
NC(=O)c1cc([S])ccc1C(=O)O           NC(=O)c1cc([S-])ccc1C(=O)O           306.4
NC(=O)c1cc(S)ccc1C([O])=O           NC(=O)c1cc(S)ccc1C(=O)[O-]           419.0